Calculated isomers (isolated molecules, 298.15 K, ±0.011 eV):

**C13H14F2**

| isomer | enthalpy above the lowest of these (eV) |
| --- | --- |
| FC[C@@H]1CCC=C[C@H]1c1ccc(F)cc1 | 0.000 |
| FC[C@@H]1CCC=C[C@@H]1c1ccc(F)cc1 | 0.026 |

**C12H12O4**

| isomer | enthalpy above the lowest of these (eV) |
| --- | --- |
| COC(=O)c1cccc(/C=C\OC(C)=O)c1 | 0.000 |
| COC(=O)c1cccc(/C=C/OC(C)=O)c1 | 0.022 |

**C5H10O3**

| isomer | enthalpy above the lowest of these (eV) |
| --- | --- |
| COC/C=C/C(O)O | 0.000 |
| COC/C=C\C(O)O | 0.053 |